# Computed geometry (isolated molecules, Å, at the energy minimum)

## C[Si](C)(C)/C(=C\C1CCC1)C1CC1, C12H22Si

35
C12H22Si
H 4.57 -1.67 -0.87
H -1.86 1.48 -2.20
H 0.82 -0.45 2.61
H -0.43 0.27 3.62
C 2.55 -1.85 0.12
H -1.12 -0.70 -3.15
H -2.84 -0.94 -0.59
H 2.29 -2.66 -0.56
H -0.75 -1.23 2.76
C -2.75 1.02 1.57
H -2.87 1.62 2.48
Si -0.94 0.71 1.25
H -2.81 -1.36 -3.01
H -3.58 0.86 -2.09
H -3.22 1.55 0.75
C -2.52 0.64 -2.07
H 0.39 -1.30 -1.76
C 3.82 -1.11 -0.33
H 2.76 -0.52 -2.15
C -2.06 -0.69 -2.62
H 1.70 0.08 0.65
C -0.78 -0.25 -0.37
H -3.29 0.08 1.72
C -2.04 -0.45 -1.14
C 1.73 -0.58 -0.22
H -0.16 2.93 2.04
H 0.99 2.26 0.89
H 4.30 -0.60 0.51
H 2.49 -2.22 1.15
C -0.25 -0.26 2.69
C -0.07 2.37 1.11
C 2.91 -0.15 -1.13
C 0.39 -0.73 -0.83
H 3.17 0.90 -1.17
H -0.52 2.97 0.32

Rotational constants (GHz): 0.840, 0.493, 0.371

## C=C(C#N)CO/C=C\C#CC, C9H9NO

20
C9H9NO
H 0.82 -3.23 1.71
C 0.94 1.34 1.32
C -0.74 0.29 -1.39
C 0.29 -1.20 1.53
H -2.72 0.95 -1.14
C -0.07 -2.60 1.68
C 1.12 2.14 0.25
H -1.40 2.26 -1.11
H 1.30 -0.16 -0.94
H 1.38 3.18 0.41
H -0.62 -2.76 2.61
H -0.69 -2.93 0.85
C 0.59 -0.03 1.39
C 0.74 0.58 -1.50
N -1.33 -2.23 -1.61
O 1.05 1.89 -1.08
H 1.07 1.84 2.27
C -1.10 -1.09 -1.51
C -1.68 1.22 -1.21
H 1.04 0.53 -2.54

Rotational constants (GHz): 1.325, 1.031, 0.669

## COCCN(C=O)CS(C)(=O)=O, C6H13NO4S

25
C6H13NO4S
C 1.15 -1.59 -1.56
H -0.43 0.57 -3.19
S -0.96 0.98 -0.94
H 1.71 -0.52 2.61
H 2.14 -2.00 -1.34
H 1.94 -2.04 0.76
H -2.20 0.65 -2.91
H -1.24 2.15 -2.90
H 0.32 -2.24 1.44
C -0.11 1.48 2.58
N 0.42 -1.34 -0.44
C -1.24 1.08 -2.68
C 0.97 -1.56 0.89
C 1.14 -0.29 1.70
H 0.45 1.47 3.53
H -1.14 1.77 2.77
O -0.14 0.18 2.02
H 1.69 0.46 1.12
O -2.12 1.48 -0.27
H -1.40 -1.30 -1.44
O 0.74 -1.39 -2.69
C -0.90 -0.81 -0.60
O 0.34 1.54 -0.67
H 0.35 2.19 1.89
H -1.47 -0.92 0.32

Rotational constants (GHz): 1.030, 0.837, 0.535

## O=C[C@@H]1CNC[C@H](NC(F)(F)F)C1, C7H11F3N2O

24
C7H11F3N2O
H -2.01 0.18 0.89
F 1.70 1.91 -2.53
F 1.30 3.27 -0.93
N 1.80 1.07 -0.45
H 1.01 -1.34 -1.17
H -2.55 -1.56 2.58
F 3.30 2.54 -1.21
H -2.38 -2.09 0.05
O -0.76 -1.14 3.38
H -1.78 -0.59 -1.64
H 0.22 0.89 1.74
C -1.54 -1.12 2.46
C 0.25 -0.59 -1.38
N -1.06 -1.22 -1.31
H 2.19 1.25 0.47
C 0.14 0.07 1.02
C -1.24 -0.56 1.10
C 2.02 2.18 -1.27
H 0.41 -0.24 -2.40
C 0.43 0.56 -0.39
H -0.28 1.36 -0.64
C -1.37 -1.67 0.04
H 0.89 -0.67 1.31
H -0.68 -2.48 0.29

Rotational constants (GHz): 1.518, 0.400, 0.345

## NCCSc1sncc1OC(=O)c1ccccc1, C12H12N2O2S2

30
C12H12N2O2S2
C -1.97 1.32 0.42
S 2.74 1.41 -1.29
H -4.67 -1.44 0.72
H 3.66 -0.69 -2.01
H 1.63 -1.96 -2.47
C -4.27 0.62 0.23
H -2.29 -1.95 1.25
C 1.96 0.51 1.26
C 2.72 -0.17 -2.20
N 0.29 -0.39 -2.25
O 0.16 -1.44 1.46
H -0.50 -0.98 -2.03
H 0.19 0.46 -1.71
C -2.59 -0.96 0.93
S 4.44 0.49 1.08
N 3.82 -0.02 2.52
C -3.29 1.61 0.12
H 1.59 -1.36 -0.82
H -1.21 2.08 0.34
H 2.69 0.13 -3.25
H 1.93 -0.27 3.34
H -3.57 2.60 -0.19
C 2.51 0.04 2.48
H -5.30 0.85 0.00
C -3.91 -0.67 0.63
C -1.62 0.03 0.82
C -0.22 -0.34 1.14
C 1.54 -1.06 -1.88
C 2.93 0.81 0.34
O 0.62 0.73 1.02

Rotational constants (GHz): 0.651, 0.223, 0.194